## Bonds broken and formed (computed, gas phase, 298.15 K, bond dissociation enthalpies in kJ/mol, ±2 kJ/mol)

FC(F)c1ncon1 + ClCl (chlorine) -> FC(F)(Cl)c1ncon1 + Cl (hydrogen chloride)
Broken: C-H in FC(F)c1ncon1 408.3, Cl-Cl in ClCl (chlorine) 242.0
Formed: C-Cl in FC(F)(Cl)c1ncon1 330.8, H-Cl in Cl (hydrogen chloride) 431.1
ΔH = 650.3 - 761.9 = -111.6 kJ/mol